# Calculated bond lengths and angles of N=C(CCCl)c1ccc(Cl)cc1 (gas phase, atoms numbered as in the SMILES, hydrogens last)

bond	length (Å)
N1=C2	1.277
C2-C3	1.508
C3-C4	1.512
C4-Cl5	1.789
C2-C6	1.490
C6:C7	1.397
C7:C8	1.387
C8:C9	1.390
C9-Cl10	1.728
C9:C11	1.387
C11:C12	1.389
C12:C6	1.396
N1-H13	1.019
C3-H14	1.092
C3-H15	1.091
C4-H16	1.084
C4-H17	1.083
C7-H18	1.082
C8-H19	1.080
C11-H20	1.080
C12-H21	1.080

angle	value (degrees)
N1-C2-C3	118.2
N1-C2-C6	124.4
C3-C2-C6	117.4
C2-C3-C4	112.2
C3-C4-Cl5	109.7
C2-C6-C7	120.3
C2-C6-C12	121.2
C7-C6-C12	118.5
C6-C7-C8	121.2
C7-C8-C9	119.1
C8-C9-Cl10	119.5
C8-C9-C11	121.0
Cl10-C9-C11	119.6
C9-C11-C12	119.2